Distorted molecules, calculated positions (Å) and forces (eV/Å, ±0.009). Atoms in the order of the SMILES, hydrogens last

## N#CCCC(=O)C=[N+]=[N-]

Energy above the relaxed shape: 4.426 eV

Positions:
N1 2.225 -2.058 0.593
C2 1.597 -1.514 -0.236
C3 0.878 -0.959 -1.330
C4 0.184 0.420 -0.804
C5 -0.621 0.319 0.165
O6 -1.553 -0.545 0.114
C7 -0.734 1.190 1.104
N8 -1.847 1.144 1.863
N9 -2.804 1.135 2.756
H10 0.094 -1.535 -1.602
H11 1.584 -0.654 -2.074
H12 1.173 1.002 -0.454
H13 -0.057 0.830 -1.674
H14 -0.248 2.221 1.281

Forces:
N1 -1.015 1.088 -1.156
C2 1.726 -2.132 1.984
C3 0.435 3.668 1.947
C4 13.924 -0.771 -5.510
C5 -9.553 -6.338 2.512
O6 0.759 -0.411 -0.103
C7 -1.129 7.928 7.273
N8 -6.920 -0.266 7.358
N9 8.029 0.104 -7.701
H10 -2.085 -2.166 -1.312
H11 0.053 -0.164 -0.764
H12 -2.046 -0.674 -0.771
H13 -1.876 2.150 -3.231
H14 -0.304 -2.016 -0.527

## NCCOCc1ccc(F)cc1

Energy above the relaxed shape: 6.886 eV

Positions:
N1 1.714 1.544 -3.150
C2 0.479 1.320 -2.749
C3 0.434 0.259 -1.797
O4 1.191 0.466 -0.646
C5 1.287 -0.358 0.610
C6 0.017 -0.673 1.070
C7 -0.253 -1.789 1.455
C8 -1.387 -2.004 2.143
C9 -2.402 -0.902 2.469
F10 -3.415 -1.259 3.255
C11 -1.816 0.229 2.318
C12 -0.785 0.449 1.589
H13 2.363 1.776 -2.346
H14 1.943 2.297 -3.743
H15 0.181 2.251 -2.174
H16 -0.131 1.268 -3.617
H17 -0.601 0.172 -1.456
H18 0.892 -0.747 -2.082
H19 2.195 0.062 1.068
H20 1.903 -1.200 0.094
H21 0.186 -2.572 1.197
H22 -1.815 -3.103 2.157
H23 -2.492 1.093 2.732
H24 -0.242 1.504 1.229

Forces:
N1 8.563 0.387 -0.129
C2 -3.030 3.689 1.656
C3 -1.065 -5.518 2.626
O4 1.867 3.696 1.943
C5 5.074 -0.468 -7.506
C6 0.484 12.530 0.555
C7 -6.173 -4.899 4.311
C8 -7.301 -2.015 1.307
C9 3.563 -9.956 0.518
F10 -0.279 0.931 -0.466
C11 -6.038 8.019 3.187
C12 7.899 2.220 -5.470
H13 -1.137 -0.928 -0.983
H14 -0.671 0.789 -1.149
H15 -0.981 -0.769 -0.210
H16 -1.144 -0.782 -0.299
H17 -0.344 -0.589 -0.390
H18 -1.280 0.925 -1.032
H19 -1.397 0.771 0.993
H20 -1.563 -0.156 1.311
H21 4.401 -6.505 -2.071
H22 1.025 2.224 0.547
H23 1.637 -0.994 -0.723
H24 -2.107 -2.603 1.476

## C#CCC1=C[C@@H](COC)C1

Energy above the relaxed shape: 4.603 eV

Positions:
C1 2.587 0.647 3.840
C2 2.486 0.772 2.562
C3 2.605 0.684 1.109
C4 1.297 -0.024 0.572
C5 0.347 -0.543 1.156
C6 -0.276 -1.046 -0.238
C7 -1.381 -0.305 -0.632
O8 -1.826 -0.491 -1.913
C9 -3.027 0.055 -2.358
C10 1.064 -0.224 -0.989
H11 2.488 0.831 4.867
H12 2.733 1.676 0.774
H13 3.484 0.081 0.736
H14 -0.057 -0.753 2.002
H15 -0.374 -2.177 -0.531
H16 -2.419 -0.706 -0.056
H17 -1.501 0.855 -0.536
H18 -3.999 -0.217 -1.653
H19 -3.033 0.972 -2.399
H20 -3.282 -0.219 -3.386
H21 1.509 -1.108 -1.430
H22 0.671 0.577 -1.559

Forces:
C1 -0.692 0.801 -6.522
C2 1.400 -1.059 6.019
C3 -1.183 -2.114 0.226
C4 8.682 4.979 -4.640
C5 -4.619 -3.651 -4.837
C6 3.690 -0.824 -0.076
C7 -9.167 3.078 1.381
O8 0.857 -1.682 -3.542
C9 -2.625 -8.882 2.040
C10 -1.954 -3.238 4.400
H11 -0.019 -0.041 0.695
H12 -0.104 1.071 -0.929
H13 -0.833 0.578 0.714
H14 -1.816 -0.882 5.513
H15 0.319 2.113 0.867
H16 2.327 0.959 -0.137
H17 1.364 -1.705 0.946
H18 2.354 0.214 -1.451
H19 0.421 9.782 0.174
H20 0.448 -0.849 0.309
H21 0.934 0.770 -0.475
H22 0.216 0.580 -0.676

## C=C(/C=C\c1ccc(Cl)cc1)Cc1ccccc1

Energy above the relaxed shape: 0.657 eV

Positions:
C1 3.842 0.588 -0.191
C2 2.581 0.099 -0.089
C3 2.256 -1.041 -0.929
C4 1.095 -1.779 -1.050
C5 -0.053 -1.728 -0.203
C6 -1.336 -1.519 -0.769
C7 -2.483 -1.519 -0.070
C8 -2.418 -1.705 1.327
Cl9 -3.869 -1.666 2.272
C10 -1.212 -1.985 1.959
C11 -0.040 -2.044 1.168
C12 1.596 0.782 0.881
C13 0.353 1.290 0.188
C14 -0.814 1.437 0.887
C15 -2.002 2.017 0.343
C16 -1.960 2.324 -0.993
C17 -0.823 2.196 -1.761
C18 0.326 1.708 -1.175
H19 4.581 0.190 -0.788
H20 4.142 1.469 0.439
H21 3.042 -1.262 -1.643
H22 1.127 -2.509 -1.845
H23 -1.380 -1.312 -1.831
H24 -3.442 -1.305 -0.534
H25 -1.215 -2.228 3.043
H26 0.886 -2.247 1.642
H27 1.301 0.079 1.581
H28 2.070 1.589 1.360
H29 -0.821 1.163 1.951
H30 -2.890 2.035 0.939
H31 -2.891 2.756 -1.424
H32 -0.831 2.459 -2.761
H33 1.221 1.597 -1.754

Forces:
C1 -1.579 1.907 2.304
C2 0.557 0.748 0.653
C3 -1.504 -0.739 -0.366
C4 2.974 0.956 -0.205
C5 -2.294 -0.583 1.354
C6 1.813 0.070 -1.420
C7 -1.461 0.267 1.724
C8 0.159 -0.262 -0.201
Cl9 -0.013 0.058 -0.079
C10 0.151 -0.345 -0.025
C11 -0.832 0.783 -0.257
C12 0.114 -0.430 -3.061
C13 -0.057 0.685 -1.438
C14 -1.496 0.616 1.461
C15 2.171 -1.547 0.253
C16 -2.433 1.233 -0.364
C17 0.506 -0.598 1.697
C18 0.450 -0.585 0.927
H19 1.308 -0.946 -1.328
H20 -0.343 -0.972 -0.746
H21 -0.045 -0.145 -0.018
H22 -0.283 -0.116 -0.124
H23 0.000 -0.030 -0.045
H24 0.229 -0.113 0.073
H25 0.167 0.310 -0.987
H26 0.748 -0.305 0.359
H27 -0.575 -1.244 1.586
H28 0.793 0.955 0.623
H29 -0.048 -0.006 -0.465
H30 -0.337 0.294 0.121
H31 0.844 -0.424 0.063
H32 0.006 0.501 -1.797
H33 0.313 0.010 -0.267